Conformers (calculated, isolated molecules, atoms numbered as in the SMILES, hydrogens last, machine-learned potential, ±0.1 kcal/mol)

N#C[C@H]1C[C@@H](CO)CO1

| conformer | shape | ΔE (kcal/mol) |
| --- | --- | --- |
| 1 | C4-C5-C6-O7 177°; C5-C6-O7-H16 -174° | 0.00 |
| 2 | C4-C5-C6-O7 -67°; C5-C6-O7-H16 175° | 0.06 |
| 3 | C4-C5-C6-O7 179°; C5-C6-O7-H16 -82° | 0.95 |
| 4 | C4-C5-C6-O7 67°; C5-C6-O7-H16 -62° | 1.16 |
| 5 | C4-C5-C6-O7 55°; C5-C6-O7-H16 -179° | 1.17 |

N#C[C@H]1C[C@@H](Cc2ccccc2)CO1

| conformer | shape | ΔE (kcal/mol) |
| --- | --- | --- |
| 1 | C4-C5-C6-C7 -61°; C5-C6-C7-C8 -71° | 0.00 |
| 2 | C4-C5-C6-C7 -66°; C5-C6-C7-C8 -73° | 0.16 |
| 3 | C4-C5-C6-C7 176°; C5-C6-C7-C8 -108° | 0.28 |
| 4 | C4-C5-C6-C7 58°; C5-C6-C7-C8 -92° | 1.72 |

N#C[C@H]1C[C@H](Cl)CO1

| conformer | shape | ΔE (kcal/mol) |
| --- | --- | --- |
| 1 | differs in other angles | 0.00 |
| 2 | differs in other angles | 0.64 |

N#C[C@H]1C[C@@H](Cl)CO1

| conformer | shape | ΔE (kcal/mol) |
| --- | --- | --- |
| 1 | differs in other angles | 0.00 |
| 2 | differs in other angles | 0.55 |

N#C[C@H]1C[C@H](N)CO1

| conformer | shape | ΔE (kcal/mol) |
| --- | --- | --- |
| 1 | C4-C5-N6-H13 70° | 0.00 |
| 2 | C4-C5-N6-H13 -67° | 0.80 |

N#C[C@H]1C[C@H](O)CO1

| conformer | shape | ΔE (kcal/mol) |
| --- | --- | --- |
| 1 | C4-C5-O6-H13 -68° | 0.00 |
| 2 | C4-C5-O6-H13 -172° | 0.54 |
| 3 | C4-C5-O6-H13 67° | 1.13 |